**Conformers, computed (gas phase, atoms numbered as in the SMILES, hydrogens last, ±0.4 kJ/mol)**

O=[N+]([O-])CSSCc1ccc(C(F)(F)F)cc1

conformer	shape	relative energy (kJ/mol)
1	O1-N2-C4-S5 -94°; N2-C4-S5-S6 85°; C4-S5-S6-C7 -85°; S5-S6-C7-C8 -45°; S6-C7-C8-C9 109°	0.00
2	O1-N2-C4-S5 84°; N2-C4-S5-S6 83°; C4-S5-S6-C7 -86°; S5-S6-C7-C8 -44°; S6-C7-C8-C9 -71°	0.11
3	O1-N2-C4-S5 -68°; N2-C4-S5-S6 -61°; C4-S5-S6-C7 -87°; S5-S6-C7-C8 59°; S6-C7-C8-C9 -107°	4.14
4	O1-N2-C4-S5 -53°; N2-C4-S5-S6 -96°; C4-S5-S6-C7 99°; S5-S6-C7-C8 -70°; S6-C7-C8-C9 -75°	4.67
5	O1-N2-C4-S5 -101°; N2-C4-S5-S6 71°; C4-S5-S6-C7 -90°; S5-S6-C7-C8 169°; S6-C7-C8-C9 -89°	5.36

O=[N+]([O-])c1ccc(CSSCB(O)O)cc1

conformer	shape	relative energy (kJ/mol)
1	O1-N2-C4-C5 1°; C6-C7-C8-S9 -104°; C7-C8-S9-S10 57°; C8-S9-S10-C11 -87°; S9-S10-C11-B12 -56°	0.00
2	O1-N2-C4-C5 179°; C6-C7-C8-S9 79°; C7-C8-S9-S10 58°; C8-S9-S10-C11 -92°; S9-S10-C11-B12 173°	8.39
3	O1-N2-C4-C5 3°; C6-C7-C8-S9 -77°; C7-C8-S9-S10 -59°; C8-S9-S10-C11 92°; S9-S10-C11-B12 -173°	8.43
4	O1-N2-C4-C5 -179°; C6-C7-C8-S9 -80°; C7-C8-S9-S10 -59°; C8-S9-S10-C11 92°; S9-S10-C11-B12 -164°	8.51
5	O1-N2-C4-C5 -2°; C6-C7-C8-S9 98°; C7-C8-S9-S10 -58°; C8-S9-S10-C11 92°; S9-S10-C11-B12 -175°	18.07

O=[N+]([O-])c1ccc(CSSCC2CC2)cc1

conformer	shape	relative energy (kJ/mol)
1	O1-N2-C4-C5 179°; C6-C7-C8-S9 -73°; C7-C8-S9-S10 -63°; C8-S9-S10-C11 91°; S9-S10-C11-C12 65°	0.00
2	O1-N2-C4-C5 179°; C6-C7-C8-S9 99°; C7-C8-S9-S10 -59°; C8-S9-S10-C11 91°; S9-S10-C11-C12 -174°	0.43
3	O1-N2-C4-C5 1°; C6-C7-C8-S9 75°; C7-C8-S9-S10 61°; C8-S9-S10-C11 -92°; S9-S10-C11-C12 -64°	0.77
4	O1-N2-C4-C5 3°; C6-C7-C8-S9 -102°; C7-C8-S9-S10 64°; C8-S9-S10-C11 -106°; S9-S10-C11-C12 88°	2.59
5	O1-N2-C4-C5 -179°; C6-C7-C8-S9 77°; C7-C8-S9-S10 61°; C8-S9-S10-C11 92°; S9-S10-C11-C12 -62°	3.99

O=[N+]([O-])c1ccc(CSSCCF)cc1

conformer	shape	relative energy (kJ/mol)
1	O1-N2-C4-C5 -179°; C6-C7-C8-S9 -104°; C7-C8-S9-S10 60°; C8-S9-S10-C11 -91°; S9-S10-C11-C12 -69°	0.00
2	O1-N2-C4-C5 0°; C6-C7-C8-S9 -75°; C7-C8-S9-S10 -61°; C8-S9-S10-C11 91°; S9-S10-C11-C12 65°	1.56
3	O1-N2-C4-C5 1°; C6-C7-C8-S9 -78°; C7-C8-S9-S10 -59°; C8-S9-S10-C11 -93°; S9-S10-C11-C12 55°	1.93
4	O1-N2-C4-C5 -179°; C6-C7-C8-S9 -72°; C7-C8-S9-S10 -56°; C8-S9-S10-C11 -88°; S9-S10-C11-C12 99°	2.58
5	O1-N2-C4-C5 0°; C6-C7-C8-S9 -97°; C7-C8-S9-S10 61°; C8-S9-S10-C11 -92°; S9-S10-C11-C12 172°	4.42